Computed conformers (isolated molecules, atoms numbered as in the SMILES, hydrogens last, ±0.4 kJ/mol)

CCO[C@@H]1OC[C@H]2[C@@H](O1)O[C@]2(Cl)SC:

conformer  shape                                                       energy above the lowest (kJ/mol)
1          C1-C2-O3-C4 174°; C2-O3-C4-O5 -179°; O10-C11-S13-C14 60°    0.00
2          C1-C2-O3-C4 -100°; C2-O3-C4-O5 58°; O10-C11-S13-C14 61°     0.28
3          C1-C2-O3-C4 112°; C2-O3-C4-O5 62°; O10-C11-S13-C14 60°      1.46
4          C1-C2-O3-C4 -177°; C2-O3-C4-O5 61°; O10-C11-S13-C14 -176°   3.06
5          C1-C2-O3-C4 172°; C2-O3-C4-O5 -180°; O10-C11-S13-C14 -175°  5.33

CCO[C@@H]1OC[C@@H]2C[C@@](C)(C(C)=O)[C@@H]3CC[C@@H]3O[C@@]2(NC(C)=O)O1:

conformer  shape                                                                                                                                                                             energy above the lowest (kJ/mol)
1          C1-C2-O3-C4 86°; C2-O3-C4-O5 -167°; C8-C9-C11-C12 172°; O18-C19-N20-C21 60°; C19-N20-C21-C22 172°; O3 on C4 axial; C8 on C7 equatorial; O18 on C19 equatorial; N20 on C19 axial   0.00
2          C1-C2-O3-C4 97°; C2-O3-C4-O5 -68°; C8-C9-C11-C12 173°; O18-C19-N20-C21 64°; C19-N20-C21-C22 160°; O3 on C4 axial; C8 on C7 equatorial; O18 on C19 equatorial; N20 on C19 axial    2.99
3          C1-C2-O3-C4 -69°; C2-O3-C4-O5 -132°; C8-C9-C11-C12 172°; O18-C19-N20-C21 65°; C19-N20-C21-C22 162°; O3 on C4 axial; C8 on C7 equatorial; O18 on C19 equatorial; N20 on C19 axial  3.80
4          C1-C2-O3-C4 180°; C2-O3-C4-O5 -173°; C8-C9-C11-C12 156°; O18-C19-N20-C21 67°; C19-N20-C21-C22 157°                                                                                9.29

CCO[C@@H]1OC[C@@H]2C[C@](C)(C(C)=O)[C@@H]3CC[C@H]3O[C@@]2(NC(C)=O)O1:

conformer  shape                                                                                                                                                                            energy above the lowest (kJ/mol)
1          C1-C2-O3-C4 86°; C2-O3-C4-O5 -165°; C8-C9-C11-C12 152°; O18-C19-N20-C21 59°; C19-N20-C21-C22 -25°; O3 on C4 axial; C8 on C7 equatorial; O18 on C19 equatorial; N20 on C19 axial  0.00
2          C1-C2-O3-C4 95°; C2-O3-C4-O5 -70°; C8-C9-C11-C12 153°; O18-C19-N20-C21 70°; C19-N20-C21-C22 -18°; O3 on C4 axial; C8 on C7 equatorial; O18 on C19 equatorial; N20 on C19 axial   2.85
3          C1-C2-O3-C4 -84°; C2-O3-C4-O5 -69°; C8-C9-C11-C12 154°; O18-C19-N20-C21 71°; C19-N20-C21-C22 -17°; O3 on C4 axial; C8 on C7 equatorial; O18 on C19 equatorial; N20 on C19 axial  3.31
4          C1-C2-O3-C4 86°; C2-O3-C4-O5 -164°; C8-C9-C11-C12 -42°; O18-C19-N20-C21 58°; C19-N20-C21-C22 -25°; O3 on C4 axial; C8 on C7 equatorial; O18 on C19 equatorial; N20 on C19 axial  5.64
5          C1-C2-O3-C4 86°; C2-O3-C4-O5 -167°; C8-C9-C11-C12 153°; O18-C19-N20-C21 56°; C19-N20-C21-C22 173°; O3 on C4 axial; C8 on C7 equatorial; O18 on C19 equatorial; N20 on C19 axial  12.99

CCO[C@@H]1OC[C@@H]2C[C@](C)(C(C)=O)[C@H]3CC[C@@H]3O[C@]2(NC(C)=O)O1:

conformer  shape                                                                                                                                                                             energy above the lowest (kJ/mol)
1          C1-C2-O3-C4 -103°; C2-O3-C4-O5 57°; C8-C9-C11-C12 80°; O18-C19-N20-C21 75°; C19-N20-C21-C22 -167°; O3 on C4 equatorial; C8 on C7 axial; O18 on C19 equatorial; N20 on C19 axial   0.00
2          C1-C2-O3-C4 178°; C2-O3-C4-O5 -176°; C8-C9-C11-C12 69°; O18-C19-N20-C21 168°; C19-N20-C21-C22 162°; O3 on C4 axial; C8 on C7 equatorial; O18 on C19 axial; N20 on C19 equatorial  2.74
3          C1-C2-O3-C4 100°; C2-O3-C4-O5 -68°; C8-C9-C11-C12 50°; O18-C19-N20-C21 75°; C19-N20-C21-C22 -163°; O3 on C4 equatorial; C8 on C7 axial; O18 on C19 equatorial; N20 on C19 axial   9.67
4          C1-C2-O3-C4 -178°; C2-O3-C4-O5 -66°; C8-C9-C11-C12 -76°; O18-C19-N20-C21 69°; C19-N20-C21-C22 -174°                                                                               14.25
5          C1-C2-O3-C4 173°; C2-O3-C4-O5 55°; C8-C9-C11-C12 70°; O18-C19-N20-C21 -179°; C19-N20-C21-C22 158°                                                                                 17.70